Calculated bond dissociation enthalpies (gas phase, 298.15 K, machine-learned potential, ±2 kJ/mol):

Oc1c(Cl)nnnc1Cl

| bond | radicals formed | bond dissociation enthalpy (kJ/mol) |
| --- | --- | --- |
| C-Cl | Oc1[c]nnnc1Cl + chlorine atom ([Cl]) | 380.5 |
| O-H | [O]c1c(Cl)nnnc1Cl + hydrogen atom ([H]) | 395.2 |
| C-O | hydroxyl radical ([OH]) + Clc1[c]c(Cl)nnn1 | 478.3 |

CNC1CCCCC1S

| bond | radicals formed | bond dissociation enthalpy (kJ/mol) |
| --- | --- | --- |
| C-S | CNC1[CH]CCCC1 + sulfanyl radical ([SH]) | 316.7 |
| C-N | methyl radical ([CH3]) + [NH]C1CCCCC1S | 338.9 |
| C-N | C[NH] + SC1[CH]CCCC1 | 346.2 |
| S-H | CNC1CCCCC1[S] + hydrogen atom ([H]) | 363.4 |
| C-H | CN[C]1CCCCC1S + hydrogen atom ([H]) | 373.1 |
| C-H | CNC1CCCC[C]1S + hydrogen atom ([H]) | 382.7 |
| C-H | [CH2]NC1CCCCC1S + hydrogen atom ([H]) | 385.5 |
| N-H | C[N]C1CCCCC1S + hydrogen atom ([H]) | 391.9 |
| C-H | CNC1CC[CH]CC1S + hydrogen atom ([H]) | 411.6 |
| C-H | CNC1CCC[CH]C1S + hydrogen atom ([H]) | 411.6 |
| C-H | CNC1C[CH]CCC1S + hydrogen atom ([H]) | 413.4 |
| C-H | CNC1[CH]CCCC1S + hydrogen atom ([H]) | 414.5 |